## Isomers of C12H12ClF, computed (isolated molecules, 298.15 K, machine-learned potential, ±0.01 eV)

| isomer | enthalpy above the lowest of these (eV) |
| --- | --- |
| Fc1ccc(/C=C/[C@H]2C[C@H]2CCl)cc1 | 0.000 |
| Fc1ccc(/C=C\[C@H]2C[C@@H]2CCl)cc1 | 0.002 |
| Fc1ccc(/C=C/[C@H]2C[C@@H]2CCl)cc1 | 0.013 |
| Fc1ccc(/C=C\[C@H]2C[C@H]2CCl)cc1 | 0.049 |